Electron affinities of radicals (calculated, gas phase, 298.15 K, ±0.5 kcal/mol)

radical	anion	electron affinity (kcal/mol)
[NH]C(=O)C1=CC(=O)OC1=O	[NH-]C(=O)C1=CC(=O)OC1=O	89.0
[NH]c1ccc(C2=CC(=O)OC2=O)cc1	[NH-]c1ccc(C2=CC(=O)OC2=O)cc1	68.2